**Calculated electron affinities of radicals (gas phase, 298.15 K, ±2 kJ/mol)**

radical: anion, electron affinity (kJ/mol)
[NH]c1ccc(C2C=COC2)cc1: [NH-]c1ccc(C2C=COC2)cc1, 165.2
O=C(O)[C]1C=COC1: O=C(O)[C-]1C=COC1, 132.5